Interaction energies (computed, isolated molecules, molecules kept rigid in the shapes that they have in contact, zero with the same shapes far apart, ±0.4 kJ/mol):

O=COCCCl and pyridine (c1ccncc1), C···N

distance (Å): energy (kJ/mol)
2.71: -12
2.91: -21
3.11: -23
3.31: -22
3.51: -20
3.81: -16
4.11: -12
4.61: -8
5.11: -5
6.11: -3
7.11: -1
9.11: -1

OCS and methane (C), S···C

3.68: -3
3.88: -6
4.08: -7
4.28: -6
4.48: -5
4.78: -4
5.08: -3
5.58: -2
6.08: -1
7.08: 0
8.08: 0
10.08: 0

OC[C@@H](Br)CCl and trimethylamine (CN(C)C), H···N

1.42: -13
1.62: -39
1.82: -45
2.02: -42
2.22: -36
2.52: -27
2.82: -19
3.32: -11
3.82: -6
4.82: -3
5.82: -1
7.82: 0

hydrogen chloride (Cl) and hydrogen cyanide (C#N), Cl···N

2.96: -8
3.16: -17
3.36: -19
3.56: -18
3.76: -16
4.06: -12
4.36: -9
4.86: -6
5.36: -4
6.36: -2
7.36: -1
9.36: -1